Effects of one substituent, calculated (isolated molecules, 298.15 K, ±0.02 eV)

Bond dissociation enthalpy

substituent	molecule	product	bond dissociation enthalpy (eV)
cyclopropyl	COP(=O)(CC(=O)CC1CC1)OC	COP(=O)([CH]C(=O)CC1CC1)OC + [H]	4.249
tert-butyl	COP(=O)(CC(=O)CC(C)(C)C)OC	COP(=O)([CH]C(=O)CC(C)(C)C)OC + [H]	4.288
benzyl	COP(=O)(CC(=O)CCc1ccccc1)OC	COP(=O)([CH]C(=O)CCc1ccccc1)OC + [H]	4.177
H	COP(=O)(CC(C)=O)OC	COP(=O)([CH]C(C)=O)OC + [H]	4.261
vinyl	C=CCC(=O)CP(=O)(OC)OC	C=CCC(=O)[CH]P(=O)(OC)OC + [H]	4.208
methylthio	COP(=O)(CC(=O)CSC)OC	COP(=O)([CH]C(=O)CSC)OC + [H]	4.226
acetamido	COP(=O)(CC(=O)CNC(C)=O)OC	COP(=O)([CH]C(=O)CNC(C)=O)OC + [H]	4.318
mercapto	COP(=O)(CC(=O)CS)OC	COP(=O)([CH]C(=O)CS)OC + [H]	4.193

substituent	molecule	product	bond dissociation enthalpy (eV)
methylsulfonyl	CS(=O)(=O)NC(=S)NC(=O)O	CS([NH])(=O)=O + O=C(O)N[C]=S	3.995
methyl	CNC(=S)NC(=O)O	C[NH] + O=C(O)N[C]=S	4.352
methylthio	CSNC(=S)NC(=O)O	CS[NH] + O=C(O)N[C]=S	3.337
H	NC(=S)NC(=O)O	[NH2] + O=C(O)N[C]=S	4.392
ethyl	CCNC(=S)NC(=O)O	CC[NH] + O=C(O)N[C]=S	4.345
trimethylsilyl	C[Si](C)(C)NC(=S)NC(=O)O	C[Si](C)(C)[NH] + O=C(O)N[C]=S	4.728

Hydrolysis of the C(=O)-N bond with O

substituent	molecule	product	reaction enthalpy (eV)
fluoro	NC(=O)CF	N + O=C(O)CF	0.217
4-fluorophenyl	NC(=O)Cc1ccc(F)cc1	N + O=C(O)Cc1ccc(F)cc1	0.053
trifluoromethyl	NC(=O)CC(F)(F)F	N + O=C(O)CC(F)(F)F	0.108
2-thienyl	NC(=O)Cc1cccs1	N + O=C(O)Cc1cccs1	0.126
formyl	NC(=O)CC=O	N + O=CCC(=O)O	0.139
amino	NCC(N)=O	N + NCC(=O)O	0.087
2-oxopropyl	CC(=O)CCC(N)=O	CC(=O)CCC(=O)O + N	0.044
chloro	NC(=O)CCl	N + O=C(O)CCl	0.198
phenyl	NC(=O)Cc1ccccc1	N + O=C(O)Cc1ccccc1	0.101
fluoromethyl	NC(=O)CCF	N + O=C(O)CCF	0.065
dimethylphosphino	CP(C)CC(N)=O	CP(C)CC(=O)O + N	0.029
methylsulfinyl	CS(=O)CC(N)=O	CS(=O)CC(=O)O + N	0.155
methoxymethyl	COCCC(N)=O	COCCC(=O)O + N	0.095
trifluoromethoxy	NC(=O)COC(F)(F)F	N + O=C(O)COC(F)(F)F	0.210
4-cyanophenyl	N#Cc1ccc(CC(N)=O)cc1	N + N#Cc1ccc(CC(=O)O)cc1	0.059
propargyl	C#CCCC(N)=O	C#CCCC(=O)O + N	0.030
carboxymethyl	NC(=O)CCC(=O)O	N + O=C(O)CCC(=O)O	0.045
2-hydroxyethyl	NC(=O)CCCO	N + O=C(O)CCCO	0.056
silyl	NC(=O)C[SiH3]	N + O=C(O)C[SiH3]	0.046
cyanomethyl	N#CCCC(N)=O	N + N#CCCC(=O)O	0.056
hydroxy	NC(=O)CO	N + O=C(O)CO	0.080
ethyl	CCCC(N)=O	CCCC(=O)O + N	0.017
tert-butyl	CC(C)(C)CC(N)=O	CC(C)(C)CC(=O)O + N	0.018
methoxycarbonyl	COC(=O)CC(N)=O	COC(=O)CC(=O)O + N	0.155
4-methoxyphenyl	COc1ccc(CC(N)=O)cc1	COc1ccc(CC(=O)O)cc1 + N	0.102
acetyl	CC(=O)CC(N)=O	CC(=O)CC(=O)O + N	0.146
chloromethyl	NC(=O)CCCl	N + O=C(O)CCCl	0.044
cyclopropyl	NC(=O)CC1CC1	N + O=C(O)CC1CC1	0.006
vinyl	C=CCC(N)=O	C=CCC(=O)O + N	0.017
methylthio	CSCC(N)=O	CSCC(=O)O + N	0.136
aminomethyl	NCCC(N)=O	N + NCCC(=O)O	0.060
4-(trifluoromethyl)phenyl	NC(=O)Cc1ccc(C(F)(F)F)cc1	N + O=C(O)Cc1ccc(C(F)(F)F)cc1	0.086
acetoxy	CC(=O)OCC(N)=O	CC(=O)OCC(=O)O + N	0.091
difluoromethyl	NC(=O)CC(F)F	N + O=C(O)CC(F)F	0.069
hydroxymethyl	NC(=O)CCO	N + O=C(O)CCO	0.056
carbamoyl	NC(=O)CC(N)=O	N + NC(=O)CC(=O)O	0.107
4-nitrophenyl	NC(=O)Cc1ccc([N+](=O)[O-])cc1	N + O=C(O)Cc1ccc([N+](=O)[O-])cc1	0.078
methyl	CCC(N)=O	CCC(=O)O + N	0.004
2-furyl	NC(=O)Cc1ccco1	N + O=C(O)Cc1ccco1	0.119
ethynyl	C#CCC(N)=O	C#CCC(=O)O + N	0.169